# Calculated enthalpies of isomers (gas phase, 298.15 K)

## C13H19N (±1 kJ/mol)

isomer: enthalpy above the lowest of these (kJ/mol)
CCc1cccc(/C=C/CN(C)C)c1: 0
CCc1cccc(/C=C\CN(C)C)c1: 7

## C15H24N4O3S (±1.4 kJ/mol)

CO[C@@H]1CN[C@@H]2C[C@](C(C)=O)([C@H](Nc3ncno3)SC)C[C@@H]2C1: 0
CO[C@@H]1CN[C@@H]2C[C@](C(C)=O)([C@@H](Nc3ncno3)SC)C[C@@H]2C1: 4
CO[C@@H]1CN[C@@H]2C[C@@](C(C)=O)([C@@H](Nc3ncno3)SC)C[C@@H]2C1: 7
CO[C@@H]1CN[C@@H]2C[C@@](C(C)=O)([C@@H](Nc3ncno3)SC)C[C@H]2C1: 21

## C5H10N2O3 (±1.9 kJ/mol)

CC(=O)N[C@@](N)(O)CC=O: 0
CCN(NC(C)=O)C(=O)O: 26
CN(C)N[C@@H](C=O)C(=O)O: 172

## C18H28N2 (±4 kJ/mol)

c1cc2c([nH]1)CC[C@@H](C[C@@H]1CCC[C@@H]3CNCC[C@H]31)C2: 0
C[C@@H](c1ccncc1)[C@@H]1CC[C@H]2NCCCCC[C@H]2C1: 43
c1cnc(CCC[C@@H]2CCCC[C@@H]3CCC[C@H]3C2)cn1: 59
CN(c1ccccc1)[C@@H]1CCC[C@]2(C)NCCCC[C@@H]12: 70
c1cnnc(CCC[C@@]23CCCCC[C@H]2CCCC3)c1: 112

## C3H5ClS (±0.6 kJ/mol)

C/C(S)=C/Cl: 0
C/C(S)=C\Cl: 9

## C10H16N2O (±1 kJ/mol)

C#C[C@@H](C)[C@@H]1CN[C@H](NC(C)=O)C1: 0
C#C[C@@H](C)[C@H]1CN[C@H](NC(C)=O)C1: 6
C#C[C@@H](C)[C@@H]1CN[C@@H](NC(C)=O)C1: 7
C#C[C@@H](C)[C@H]1CN[C@@H](NC(C)=O)C1: 10

## C12H12O2 (±1 kJ/mol)

Cc1ccc(/C=C/C(C=O)C=O)cc1: 0
Cc1ccc(/C=C\C(C=O)C=O)cc1: 5

## C8H11N3O3 (±3 kJ/mol)

CC(=O)c1ncc(OCCO)nc1N: 0
CC(=O)c1ncc(CCO)nc1NO: 162